# Geometry (calculated, gas phase, Å, at the energy minimum)

23
C6H12N2O2S
H -2.017 0.102 -1.482
H 0.747 0.173 2.516
C -0.858 -0.004 0.465
H 2.362 0.970 -2.233
S 0.171 0.191 -2.285
O -0.279 1.087 -3.383
C -0.012 -2.211 0.306
H -1.795 -0.388 0.899
H -0.206 -2.224 -0.765
N -1.167 1.813 -0.506
C 1.558 1.009 -1.503
H -0.295 -1.242 2.765
N 0.268 -0.852 0.751
H 1.821 0.470 -0.596
H 1.422 -1.462 2.374
O -0.432 2.190 1.704
C -1.106 0.456 -1.001
H -0.881 -2.639 0.827
H -1.253 2.684 -1.006
H 1.291 2.043 -1.298
H 0.854 -2.838 0.505
C 0.549 -0.842 2.184
C -0.743 1.513 0.764
SMILES: CN(C)[C@H]1C(=O)N[C@H]1[S@](C)=O

23
C6H12N2O2S
H -1.159 1.654 2.094
C 1.371 -1.109 1.129
H -2.502 -1.168 0.288
C -1.427 -1.240 0.449
H 1.996 1.026 -0.740
N 2.081 -1.004 -0.043
O 1.680 -0.271 -3.119
S 0.561 -0.204 -2.147
C 0.533 0.149 0.762
H -1.237 -1.930 1.279
H -1.252 0.035 2.821
H 0.842 0.992 1.379
H -0.710 1.444 -3.245
C 1.372 0.146 -0.560
H 2.893 -1.486 -0.392
H -0.978 -1.648 -0.453
O 1.415 -1.881 2.047
H 0.591 2.171 -2.268
H -2.581 0.646 1.821
C -1.499 0.633 1.935
C -0.193 1.415 -2.290
H -0.894 1.532 -1.463
N -0.903 0.098 0.716
SMILES: CN(C)[C@H]1C(=O)N[C@H]1[S@@](C)=O

14
C4H7NO2
O 2.219 0.618 -2.012
H 0.240 -1.495 -1.308
H -2.354 -0.297 1.201
C 1.281 0.029 -1.553
H -0.211 -1.567 1.775
H -1.399 1.264 1.261
C 0.246 0.689 -0.656
C -1.397 0.193 1.106
O 1.036 -1.261 -1.817
N -0.538 -0.316 0.043
H 0.682 0.032 1.815
H -0.415 1.268 -1.303
H 0.762 1.387 0.009
C -0.155 -0.542 1.440
SMILES: O=C(O)CN1CC1

23
C7H14N2
H -3.544 -0.789 -1.402
H -1.220 1.199 -1.593
H 1.904 1.422 -0.544
H -2.021 -1.368 0.593
C 2.192 0.403 -0.834
H 1.656 0.136 -1.745
H 0.332 -1.479 1.180
C 2.633 -0.271 1.421
H -2.355 0.639 -2.941
H 0.019 -1.008 -0.503
H 3.701 -0.291 1.211
C -2.059 0.590 -1.903
H -3.300 -0.246 0.995
N 1.903 -0.575 0.201
C 0.487 -0.696 0.434
H 3.259 0.392 -1.049
H -1.790 1.603 1.265
C -1.379 0.660 0.908
N -0.115 0.547 0.928
H 2.373 0.710 1.836
H 2.417 -1.032 2.170
C -2.710 -0.194 -1.046
C -2.381 -0.352 0.416
SMILES: C=CC/C=N\CN(C)C